## Reaction enthalpies from bond strengths, computed (isolated molecules, 298.15 K, bond dissociation enthalpies in kJ/mol, from a machine-learned potential, ±2 kJ/mol)

O=C(NC[N+](=O)[O-])OCO + [H][H] (hydrogen) → CNC(=O)OCO + O=[NH+][O-]; broken C-N in O=C(NC[N+](=O)[O-])OCO 233.1, H-H in [H][H] (hydrogen) 435.4; formed C-H in CNC(=O)OCO 394.8, N-H in O=[NH+][O-] 294.5; ΔH 668.5 - 689.3 = -20.8 kJ/mol